## Effects of one substituent, computed (gas phase, 298.15 K, ±0.02 eV)

### Deprotonation enthalpy

substituent: molecule, product, deprotonation enthalpy (eV)
- formyl: O=CCOC(=O)NCS, O=C[CH-]OC(=O)NCS, 15.239
- acetyl: CC(=O)COC(=O)NCS, CC(=O)[CH-]OC(=O)NCS, 15.373
- methylsulfonyl: CS(=O)(=O)COC(=O)NCS, CS(=O)(=O)[CH-]OC(=O)NCS, 15.531
- cyano: N#CCOC(=O)NCS, N#C[CH-]OC(=O)NCS, 15.759
- carbamoyl: NC(=O)COC(=O)NCS, NC(=O)[CH-]OC(=O)NCS, 16.036

### Proton affinity

substituent: molecule, product, proton affinity (eV)
- cyano: N#CCNC(=O)C(N)[N+](=O)[O-], N#CCNC(=O)C([NH3+])[N+](=O)[O-], 8.649
- methylthio: CSCNC(=O)C(N)[N+](=O)[O-], CSCNC(=O)C([NH3+])[N+](=O)[O-], 8.934
- formyl: NC(C(=O)NCC=O)[N+](=O)[O-], [NH3+]C(C(=O)NCC=O)[N+](=O)[O-], 8.969
- carbamoyl: NC(=O)CNC(=O)C(N)[N+](=O)[O-], NC(=O)CNC(=O)C([NH3+])[N+](=O)[O-], 9.111
- aminomethyl: NCCNC(=O)C(N)[N+](=O)[O-], NCCNC(=O)C([NH3+])[N+](=O)[O-], 9.239